Bond lengths and angles (calculated, gas phase, atoms numbered as in the SMILES, hydrogens last)

CS[C@H](/C=C\c1cnno1)C(=O)c1nnno1

{"bond": "C1-S2", "length_angstrom": 1.801}
{"bond": "S2-C3", "length_angstrom": 1.836}
{"bond": "C3-C4", "length_angstrom": 1.489}
{"bond": "C4=C5", "length_angstrom": 1.341}
{"bond": "C5-C6", "length_angstrom": 1.447}
{"bond": "C6:C7", "length_angstrom": 1.361}
{"bond": "C7:N8", "length_angstrom": 1.372}
{"bond": "N8:N9", "length_angstrom": 1.252}
{"bond": "N9:O10", "length_angstrom": 1.438}
{"bond": "C3-C11", "length_angstrom": 1.504}
{"bond": "C11=O12", "length_angstrom": 1.208}
{"bond": "C11-C13", "length_angstrom": 1.498}
{"bond": "C13:N14", "length_angstrom": 1.296}
{"bond": "N14:N15", "length_angstrom": 1.378}
{"bond": "N15:N16", "length_angstrom": 1.249}
{"bond": "N16:O17", "length_angstrom": 1.421}
{"bond": "O10:C6", "length_angstrom": 1.336}
{"bond": "O17:C13", "length_angstrom": 1.320}

{"angle": "C1-S2-C3", "value_degrees": 100.6}
{"angle": "S2-C3-C4", "value_degrees": 113.8}
{"angle": "S2-C3-C11", "value_degrees": 102.2}
{"angle": "C4-C3-C11", "value_degrees": 112.8}
{"angle": "C3-C4-C5", "value_degrees": 126.3}
{"angle": "C4-C5-C6", "value_degrees": 127.5}
{"angle": "C5-C6-C7", "value_degrees": 130.4}
{"angle": "C5-C6-O10", "value_degrees": 121.6}
{"angle": "C7-C6-O10", "value_degrees": 107.9}
{"angle": "C6-C7-N8", "value_degrees": 107.2}
{"angle": "C7-N8-N9", "value_degrees": 110.7}
{"angle": "N8-N9-O10", "value_degrees": 107.9}
{"angle": "N9-O10-C6", "value_degrees": 106.2}
{"angle": "C3-C11-O12", "value_degrees": 124.8}

CC(=O)N[C@H]1CN(C=O)CCO1

{"bond": "C1-C2", "length_angstrom": 1.508}
{"bond": "C2=O3", "length_angstrom": 1.214}
{"bond": "C2-N4", "length_angstrom": 1.371}
{"bond": "N4-C5", "length_angstrom": 1.439}
{"bond": "C5-C6", "length_angstrom": 1.521}
{"bond": "C6-N7", "length_angstrom": 1.455}
{"bond": "N7-C8", "length_angstrom": 1.355}
{"bond": "C8=O9", "length_angstrom": 1.219}
{"bond": "N7-C10", "length_angstrom": 1.453}
{"bond": "C10-C11", "length_angstrom": 1.521}
{"bond": "C11-O12", "length_angstrom": 1.416}
{"bond": "O12-C5", "length_angstrom": 1.421}

{"angle": "C1-C2-O3", "value_degrees": 122.6}
{"angle": "C1-C2-N4", "value_degrees": 115.1}
{"angle": "O3-C2-N4", "value_degrees": 122.3}
{"angle": "C2-N4-C5", "value_degrees": 120.5}
{"angle": "N4-C5-C6", "value_degrees": 109.1}
{"angle": "N4-C5-O12", "value_degrees": 113.0}
{"angle": "C6-C5-O12", "value_degrees": 109.6}
{"angle": "C5-C6-N7", "value_degrees": 109.3}
{"angle": "C6-N7-C8", "value_degrees": 119.9}
{"angle": "C6-N7-C10", "value_degrees": 113.6}
{"angle": "C8-N7-C10", "value_degrees": 120.5}
{"angle": "N7-C8-O9", "value_degrees": 125.0}
{"angle": "N7-C10-C11", "value_degrees": 108.3}
{"angle": "C10-C11-O12", "value_degrees": 111.0}

C#Cc1cccc(C(=O)CS)c1

{"bond": "C1#C2", "length_angstrom": 1.207}
{"bond": "C2-C3", "length_angstrom": 1.431}
{"bond": "C3:C4", "length_angstrom": 1.397}
{"bond": "C4:C5", "length_angstrom": 1.390}
{"bond": "C5:C6", "length_angstrom": 1.387}
{"bond": "C6:C7", "length_angstrom": 1.396}
{"bond": "C7-C8", "length_angstrom": 1.493}
{"bond": "C8=O9", "length_angstrom": 1.215}
{"bond": "C8-C10", "length_angstrom": 1.512}
{"bond": "C10-S11", "length_angstrom": 1.816}
{"bond": "C7:C12", "length_angstrom": 1.392}
{"bond": "C12:C3", "length_angstrom": 1.397}

{"angle": "C1-C2-C3", "value_degrees": 179.8}
{"angle": "C2-C3-C4", "value_degrees": 120.5}
{"angle": "C2-C3-C12", "value_degrees": 120.1}
{"angle": "C4-C3-C12", "value_degrees": 119.4}
{"angle": "C3-C4-C5", "value_degrees": 120.2}
{"angle": "C4-C5-C6", "value_degrees": 120.2}
{"angle": "C5-C6-C7", "value_degrees": 120.2}
{"angle": "C6-C7-C8", "value_degrees": 117.9}
{"angle": "C6-C7-C12", "value_degrees": 119.7}
{"angle": "C8-C7-C12", "value_degrees": 122.4}
{"angle": "C7-C8-O9", "value_degrees": 120.9}
{"angle": "C7-C8-C10", "value_degrees": 119.8}
{"angle": "O9-C8-C10", "value_degrees": 119.2}
{"angle": "C8-C10-S11", "value_degrees": 110.3}

N[C@H]1N[C@H]2CCNC[C@H]2O1

{"bond": "N1-C2", "length_angstrom": 1.428}
{"bond": "C2-N3", "length_angstrom": 1.446}
{"bond": "N3-C4", "length_angstrom": 1.461}
{"bond": "C4-C5", "length_angstrom": 1.520}
{"bond": "C5-C6", "length_angstrom": 1.521}
{"bond": "C6-N7", "length_angstrom": 1.457}
{"bond": "N7-C8", "length_angstrom": 1.454}
{"bond": "C8-C9", "length_angstrom": 1.525}
{"bond": "C9-O10", "length_angstrom": 1.421}
{"bond": "O10-C2", "length_angstrom": 1.453}
{"bond": "C9-C4", "length_angstrom": 1.531}

{"angle": "N1-C2-N3", "value_degrees": 111.3}
{"angle": "N1-C2-O10", "value_degrees": 113.4}
{"angle": "N3-C2-O10", "value_degrees": 107.0}
{"angle": "C2-N3-C4", "value_degrees": 105.4}
{"angle": "N3-C4-C5", "value_degrees": 114.1}
{"angle": "N3-C4-C9", "value_degrees": 102.6}
{"angle": "C5-C4-C9", "value_degrees": 114.9}
{"angle": "C4-C5-C6", "value_degrees": 112.5}
{"angle": "C5-C6-N7", "value_degrees": 108.7}
{"angle": "C6-N7-C8", "value_degrees": 110.0}
{"angle": "N7-C8-C9", "value_degrees": 109.2}
{"angle": "C8-C9-O10", "value_degrees": 110.8}
{"angle": "C8-C9-C4", "value_degrees": 111.9}
{"angle": "O10-C9-C4", "value_degrees": 103.2}